# Torsional energies (calculated, isolated molecules, the rest relaxed at each angle, atoms numbered as in the SMILES, hydrogens last, ±0.004 eV)

## N=C/C=C/C(F)(F)F

N1-C2-C3-C4 angle (degrees): relative energy (eV)
- 0: 0.082
- 60: 0.184
- 120: 0.220
- 180: 0.000
- 240: 0.220
- 300: 0.184

## CP(C)c1cccnc1

C1-P2-C4-C5 angle (degrees): relative energy (eV)
- 0: 0.009
- 60: 0.002
- 120: 0.003
- 180: 0.008
- 240: 0.003
- 300: 0.002

## CSCC=N

S2-C3-C4-N5 angle (degrees): relative energy (eV)
- 0: 0.000
- 60: 0.054
- 120: 0.008
- 180: 0.077
- 240: 0.008
- 300: 0.054

## CC[C@@H]1N[C@@H]1[S@@](C)=O

N4-C5-S6-C7 angle (degrees): relative energy (eV)
- 0: 0.262
- 60: 0.061
- 120: 0.064
- 180: 0.115
- 240: 0.126
- 300: 0.363